Calculated heats of reaction (gas phase, 298.15 K, machine-learned potential, ±3 kJ/mol):

reaction	type	reaction enthalpy (kJ/mol)	Gibbs energy of reaction (kJ/mol)
CS(=O)(=O)C=CCF + C ⇌ C=CS(C)(=O)=O + CCF	exchange of groups with methane	15.5	7.8
CS(=O)(=O)C=CCF + Br ⇌ CS(=O)(=O)C(Br)CCF	addition of hydrogen bromide to the C=C bond	-69.8	-23.6
CS(=O)(=O)C=CCF + BrBr ⇌ CS(=O)(=O)C(Br)C(Br)CF	addition of bromine to the C=C bond	-95.5	-46.2
CS(=O)(=O)C=CCF + Cl ⇌ CS(=O)(=O)CC(Cl)CF	addition of hydrogen chloride to the C=C bond	-63.1	-16.9
CS(=O)(=O)C=CCF + O ⇌ CS(=O)(=O)CC(O)CF	addition of water to the C=C bond	-62.3	-12.7
CS(=O)(=O)C=CCF + [H][H] ⇌ CS(=O)(=O)CCCF	hydrogenation of the C=C bond	-134.7	-99.0
CS(=O)(=O)C=CCF + Br ⇌ CS(=O)(=O)CC(Br)CF	addition of hydrogen bromide to the C=C bond	-71.4	-25.1
CS(=O)(=O)C=CCF + Cl ⇌ CS(=O)(=O)C(Cl)CCF	addition of hydrogen chloride to the C=C bond	-61.6	-16.1
CS(=O)(=O)C=CCN + BrBr ⇌ CS(=O)(=O)C(Br)C(Br)CN	addition of bromine to the C=C bond	-98.7	-46.4
CS(=O)(=O)C=CCN + Cl ⇌ CS(=O)(=O)C(Cl)CCN	addition of hydrogen chloride to the C=C bond	-59.2	-13.6
CS(=O)(=O)C=CCN + Br ⇌ CS(=O)(=O)C(Br)CCN	addition of hydrogen bromide to the C=C bond	-67.5	-21.3
CS(=O)(=O)C=CCN + O ⇌ CS(=O)(=O)CC(O)CN	addition of water to the C=C bond	-64.9	-15.6
CS(=O)(=O)C=CCN + C ⇌ C=CS(C)(=O)=O + CCN	exchange of groups with methane	27.8	19.8
CS(=O)(=O)C=CCN + [H][H] ⇌ CS(=O)(=O)CCCN	hydrogenation of the C=C bond	-130.2	-91.0
CS(=O)(=O)C=CCN + Br ⇌ CS(=O)(=O)CC(Br)CN	addition of hydrogen bromide to the C=C bond	-78.4	-30.8
CS(=O)(=O)C=CCN + C=CC=C ⇌ CS(=O)(=O)C1CC=CCC1CN	Diels-Alder reaction with 1,3-butadiene	-176.5	-110.3
CS(=O)(=O)C=CCS + O ⇌ CS(=O)(=O)CC(O)CS	addition of water to the C=C bond	-63.4	-13.8
CS(=O)(=O)C=CCS + Br ⇌ CS(=O)(=O)C(Br)CCS	addition of hydrogen bromide to the C=C bond	-69.1	-21.6
CS(=O)(=O)C=CCS + C ⇌ C=CS(C)(=O)=O + CCS	exchange of groups with methane	22.2	14.4
CS(=O)(=O)C=CCS + ClCl ⇌ O=S(=O)(C=CCS)CCl + Cl	chlorination of a saturated carbon	-97.3	-94.5
CS(=O)(=O)C=CCS + O ⇌ CS(=O)(=O)C(O)CCS	addition of water to the C=C bond	-56.4	-4.8
CS(=O)(=O)C=CCS + Cl ⇌ CS(=O)(=O)CC(Cl)CS	addition of hydrogen chloride to the C=C bond	-69.8	-21.9
CS(=O)(=O)C=CCS + C=CC=C ⇌ CS(=O)(=O)C1CC=CCC1CS	Diels-Alder reaction with 1,3-butadiene	-179.8	-112.4
CS(=O)(=O)C=CCS + Br ⇌ CS(=O)(=O)CC(Br)CS	addition of hydrogen bromide to the C=C bond	-78.1	-30.0
CS(=O)(=O)CC=CC#N + [H][H] ⇌ CS(=O)(=O)CCCC#N	hydrogenation of the C=C bond	-120.3	-83.2
CS(=O)(=O)CC=CC#N + O ⇌ CS(=O)(=O)CC(O)CC#N	addition of water to the C=C bond	-49.3	-0.2
CS(=O)(=O)CC=CC#N + C ⇌ C#N + CC=CCS(C)(=O)=O	exchange of groups with methane	34.6	30.8
CS(=O)(=O)CC=CC#N + Br ⇌ CS(=O)(=O)CC(Br)CC#N	addition of hydrogen bromide to the C=C bond	-56.9	-10.9
CS(=O)(=O)CC=CC#N + C=CC=C ⇌ CS(=O)(=O)CC1CC=CCC1C#N	Diels-Alder reaction with 1,3-butadiene	-162.6	-100.3
CS(=O)(=O)CC=CC#N + BrBr ⇌ CS(=O)(=O)CC(Br)C(Br)C#N	addition of bromine to the C=C bond	-75.4	-26.5
CS(=O)(=O)CC=CC#N + Cl ⇌ CS(=O)(=O)CC(Cl)CC#N	addition of hydrogen chloride to the C=C bond	-49.1	-3.3
CS(=O)(=O)CC=CC#N + C ⇌ C=CCS(C)(=O)=O + CC#N	exchange of groups with methane	13.7	7.6
CS(=O)(=O)CC=CCN + Br ⇌ CS(=O)(=O)CC(Br)CCN	addition of hydrogen bromide to the C=C bond	-64.0	-16.0
CS(=O)(=O)CC=CCN + O ⇌ CS(=O)(=O)CC(O)CCN	addition of water to the C=C bond	-59.9	-8.0
CS(=O)(=O)CC=CCN + C=CC=C ⇌ CS(=O)(=O)CC1CC=CCC1CN	Diels-Alder reaction with 1,3-butadiene	-164.3	-96.8
CS(=O)(=O)CC=CCN + Br ⇌ CS(=O)(=O)CCC(Br)CN	addition of hydrogen bromide to the C=C bond	-75.9	-26.5
CS(=O)(=O)CC=CCN + [H][H] ⇌ CS(=O)(=O)CCCCN	hydrogenation of the C=C bond	-117.8	-75.2
CS(=O)(=O)CC=CCN + C ⇌ CC=CCN + CS(C)(=O)=O	exchange of groups with methane	15.5	8.1
CS(=O)(=O)CC=CCN + O ⇌ CS(=O)(=O)CCC(O)CN	addition of water to the C=C bond	-53.7	-4.1
CS(=O)(=O)CC=CCN + Cl ⇌ CS(=O)(=O)CC(Cl)CCN	addition of hydrogen chloride to the C=C bond	-55.2	-7.1
CS(=O)(=O)CC=CCO + Br ⇌ CS(=O)(=O)CCC(Br)CO	addition of hydrogen bromide to the C=C bond	-75.9	-30.2
CS(=O)(=O)CC=CCO + O ⇌ CS(=O)(=O)CCC(O)CO	addition of water to the C=C bond	-48.1	-1.2
CS(=O)(=O)CC=CCO + O ⇌ CS(=O)(=O)CC(O)CCO	addition of water to the C=C bond	-50.1	-4.9
CS(=O)(=O)CC=CCO + Br ⇌ CS(=O)(=O)CC(Br)CCO	addition of hydrogen bromide to the C=C bond	-59.9	-14.8
CS(=O)(=O)CC=CCO + Cl ⇌ CS(=O)(=O)CCC(Cl)CO	addition of hydrogen chloride to the C=C bond	-63.1	-21.9
CS(=O)(=O)CC=CCO + BrBr ⇌ CS(=O)(=O)CC(Br)C(Br)CO	addition of bromine to the C=C bond	-107.6	-61.1
CS(=O)(=O)CC=CCO + Cl ⇌ CS(=O)(=O)CC(Cl)CCO	addition of hydrogen chloride to the C=C bond	-61.6	-15.4
CS(=O)(=O)CC=CCO + C ⇌ C=CCS(C)(=O)=O + CCO	exchange of groups with methane	23.7	9.9
CS(=O)(=O)CC=CF + O ⇌ CS(=O)(=O)CC(O)CF	addition of water to the C=C bond	-47.3	2.2
CS(=O)(=O)CC=CF + ClCl ⇌ O=S(=O)(CCl)CC=CF + Cl	chlorination of a saturated carbon	-95.0	-91.7
CS(=O)(=O)CC=CF + Cl ⇌ CS(=O)(=O)CCC(F)Cl	addition of hydrogen chloride to the C=C bond	-64.8	-19.4
CS(=O)(=O)CC=CF + ClCl ⇌ CS(=O)(=O)C(Cl)C=CF + Cl	chlorination of a saturated carbon	-98.5	-95.9
CS(=O)(=O)CC=CF + Cl ⇌ CS(=O)(=O)CC(Cl)CF	addition of hydrogen chloride to the C=C bond	-48.1	-2.1
CS(=O)(=O)CC=CF + C ⇌ CC=CF + CS(C)(=O)=O	exchange of groups with methane	11.8	4.2
CS(=O)(=O)CC=CF + C ⇌ C=CF + CCS(C)(=O)=O	exchange of groups with methane	17.5	9.4
CS(=O)(=O)CC=CF + BrBr ⇌ CS(=O)(=O)CC(Br)C(F)Br	addition of bromine to the C=C bond	-97.8	-47.5
CS(=O)(=O)CC=CN + O ⇌ CS(=O)(=O)CCC(N)O	addition of water to the C=C bond	-38.6	10.0
CS(=O)(=O)CC=CN + Cl ⇌ CS(=O)(=O)CCC(N)Cl	addition of hydrogen chloride to the C=C bond	-48.2	-4.3
CS(=O)(=O)CC=CN + C=CC=C ⇌ CS(=O)(=O)CC1CC=CCC1N	Diels-Alder reaction with 1,3-butadiene	-136.5	-74.8
CS(=O)(=O)CC=CN + Br ⇌ CS(=O)(=O)CCC(N)Br	addition of hydrogen bromide to the C=C bond	-55.0	-12.3
CS(=O)(=O)CC=CN + Br ⇌ CS(=O)(=O)CC(Br)CN	addition of hydrogen bromide to the C=C bond	-34.2	10.5
CS(=O)(=O)CC=CN + C ⇌ C=CN + CCS(C)(=O)=O	exchange of groups with methane	34.0	22.8
CS(=O)(=O)CC=CN + BrBr ⇌ CS(=O)(=O)CC(Br)C(N)Br	addition of bromine to the C=C bond	-95.5	-48.2
CS(=O)(=O)CC=CN + ClCl ⇌ CS(=O)(=O)C(Cl)C=CN + Cl	chlorination of a saturated carbon	-104.7	-102.3